Bond strengths of C=CC1C=CCC=C1, calculated (isolated molecules, 298.15 K, ±1.9 kJ/mol)

| bond | radicals formed | bond dissociation enthalpy (kJ/mol) |
| --- | --- | --- |
| C-C | [CH]=C + [CH]1C=CCC=C1 | 316 |
| C-H | [CH]=CC1C=CCC=C1 + [H] | 465 |
| C-H | C=[C]C1C=CCC=C1 + [H] | 455 |
| C-H | C=C[C]1C=CCC=C1 + [H] | 281 |
| C-H | C=CC1[C]=CCC=C1 + [H] | 461 |
| C-H | C=CC1C=[C]CC=C1 + [H] | 459 |
| C-H | C=CC1C=C[CH]C=C1 + [H] | 318 |